Calculated conformers (gas phase, atoms numbered as in the SMILES, hydrogens last, ±0.004 eV):

**C(=C/[C@H]1C[C@H]1C1CC1)/[C@H]1CO1**

conformer: shape | energy above the lowest (eV)
1: C1-C2-C3-C4 150°; C4-C5-C6-C7 -74°; C2-C1-C9-C10 152° | 0.000
2: C1-C2-C3-C4 -145°; C4-C5-C6-C7 -111°; C2-C1-C9-C10 151° | 0.040
3: C1-C2-C3-C4 53°; C4-C5-C6-C7 178°; C2-C1-C9-C10 153° | 0.052
4: C1-C2-C3-C4 158°; C4-C5-C6-C7 -117°; C2-C1-C9-C10 55° | 0.084

**C(=C\[C@H]1C[C@@H]1C1CC1)/[C@H]1CO1**

1: C1-C2-C3-C4 146°; C4-C5-C6-C7 -54°; C2-C1-C9-C10 -71° | 0.000
2: C1-C2-C3-C4 17°; C4-C5-C6-C7 -54°; C2-C1-C9-C10 -69° | 0.055
3: C1-C2-C3-C4 16°; C4-C5-C6-C7 112°; C2-C1-C9-C10 -70° | 0.064
4: C1-C2-C3-C4 -55°; C4-C5-C6-C7 57°; C2-C1-C9-C10 -69° | 0.070
5: C1-C2-C3-C4 14°; C4-C5-C6-C7 -177°; C2-C1-C9-C10 35° | 0.117

**C(=C/[C@H]1C[C@H]1C1CC1)/Oc1ccccc1**

1: C1-C2-C3-C4 151°; C4-C5-C6-C7 -75°; C2-C1-O9-C10 -149°; C1-O9-C10-C11 25° | 0.000
2: C1-C2-C3-C4 155°; C4-C5-C6-C7 -115°; C2-C1-O9-C10 -150°; C1-O9-C10-C11 -156° | 0.023
3: C1-C2-C3-C4 162°; C4-C5-C6-C7 176°; C2-C1-O9-C10 72°; C1-O9-C10-C11 -176° | 0.050
4: C1-C2-C3-C4 -8°; C4-C5-C6-C7 175°; C2-C1-O9-C10 -145°; C1-O9-C10-C11 27° | 0.063

**C(=C/[C@H]1C[C@@H]1C1CC1)/Oc1ccccc1**

1: C1-C2-C3-C4 147°; C4-C5-C6-C7 56°; C2-C1-O9-C10 -149°; C1-O9-C10-C11 -157° | 0.000
2: C1-C2-C3-C4 150°; C4-C5-C6-C7 56°; C2-C1-O9-C10 -149°; C1-O9-C10-C11 23° | 0.001
3: C1-C2-C3-C4 152°; C4-C5-C6-C7 -177°; C2-C1-O9-C10 -150°; C1-O9-C10-C11 25° | 0.021
4: C1-C2-C3-C4 169°; C4-C5-C6-C7 56°; C2-C1-O9-C10 63°; C1-O9-C10-C11 -159° | 0.045

**C(=C\[C@H]1C[C@H]1C1CC1)/Oc1ccccc1**

1: C1-C2-C3-C4 149°; C4-C5-C6-C7 -73°; C2-C1-O9-C10 147°; C1-O9-C10-C11 157° | 0.000
2: C1-C2-C3-C4 30°; C4-C5-C6-C7 -112°; C2-C1-O9-C10 145°; C1-O9-C10-C11 -24° | 0.025
3: C1-C2-C3-C4 28°; C4-C5-C6-C7 -110°; C2-C1-O9-C10 -145°; C1-O9-C10-C11 -158° | 0.029
4: C1-C2-C3-C4 -120°; C4-C5-C6-C7 180°; C2-C1-O9-C10 -148°; C1-O9-C10-C11 -159° | 0.030
5: C1-C2-C3-C4 30°; C4-C5-C6-C7 -109°; C2-C1-O9-C10 0°; C1-O9-C10-C11 -91° | 0.059

**C(=C\[C@H]1C[C@@H]1C1CC1)/Oc1ccccc1**

1: C1-C2-C3-C4 145°; C4-C5-C6-C7 -16°; C2-C1-O9-C10 -143°; C1-O9-C10-C11 -158° | 0.000
2: C1-C2-C3-C4 143°; C4-C5-C6-C7 -16°; C2-C1-O9-C10 -145°; C1-O9-C10-C11 22° | 0.001
3: C1-C2-C3-C4 27°; C4-C5-C6-C7 -126°; C2-C1-O9-C10 147°; C1-O9-C10-C11 158° | 0.036
4: C1-C2-C3-C4 -99°; C4-C5-C6-C7 55°; C2-C1-O9-C10 -147°; C1-O9-C10-C11 -159° | 0.037
5: C1-C2-C3-C4 -102°; C4-C5-C6-C7 176°; C2-C1-O9-C10 1°; C1-O9-C10-C11 -92° | 0.091